## Calculated proton affinities (isolated molecules, 298.15 K, machine-learned potential, ±0.6 kcal/mol)

### O=C(NC(F)c1ccccc1)c1ccccc1

{"ion_formed": "[OH+]=C(NC(F)c1ccccc1)c1ccccc1", "atom": "O", "proton_affinity_kcal_per_mol": 213.6}

### O=C(NC(O)C(=O)O)c1ccccc1

{"ion_formed": "O=C(O)C(O)NC(=[OH+])c1ccccc1", "atom": "O", "proton_affinity_kcal_per_mol": 207.5}